Computed positions (Å), relaxed molecules. Atoms in the order of the SMILES, hydrogens last

**CC(=O)N[C@@H]1C[C@H]1CCl**

atom x y z
C1 0.34 0.15 -3.20
C2 0.37 0.47 -1.72
O3 0.44 1.60 -1.29
N4 0.33 -0.62 -0.89
C5 0.49 -0.46 0.51
C6 -0.31 -1.35 1.42
C7 -0.65 0.11 1.29
C8 -0.34 1.05 2.40
Cl9 -1.56 0.97 3.70
H10 -0.05 -0.84 -3.41
H11 -0.26 0.90 -3.70
H12 1.36 0.22 -3.59
H13 0.41 -1.54 -1.29
H14 1.48 -0.18 0.84
H15 0.16 -1.68 2.34
H16 -0.98 -2.06 0.97
H17 -1.54 0.34 0.71
H18 -0.32 2.08 2.05
H19 0.62 0.81 2.86

**CC(=O)C/C=C\c1ccc(C(F)(F)F)cc1**

atom x y z
C1 -1.05 -3.88 1.99
C2 -0.83 -2.41 1.80
O3 -1.69 -1.59 2.04
C4 0.55 -1.99 1.29
C5 0.65 -2.22 -0.19
C6 0.59 -1.30 -1.16
C7 0.38 0.15 -1.02
C8 1.08 1.01 -1.88
C9 0.93 2.38 -1.80
C10 0.06 2.92 -0.85
C11 -0.11 4.41 -0.80
F12 1.06 5.05 -0.84
F13 -0.75 4.81 0.31
F14 -0.83 4.86 -1.84
C15 -0.65 2.09 0.00
C16 -0.50 0.71 -0.09
H17 -0.49 -4.22 2.86
H18 -0.68 -4.44 1.13
H19 -2.11 -4.09 2.14
H20 0.70 -0.94 1.54
H21 1.30 -2.59 1.80
H22 0.83 -3.25 -0.49
H23 0.75 -1.64 -2.17
H24 1.75 0.58 -2.62
H25 1.48 3.03 -2.46
H26 -1.34 2.51 0.72
H27 -1.08 0.07 0.56

**CS[C@@](N)(C#N)Cc1ccc(F)cc1**

atom x y z
C1 0.45 -2.08 3.56
S2 0.95 -0.46 2.98
C3 0.26 -0.49 1.29
N4 0.88 -1.56 0.53
C5 -1.18 -0.77 1.38
N6 -2.32 -0.98 1.46
C7 0.47 0.94 0.73
C8 0.06 1.06 -0.71
C9 0.99 0.92 -1.73
C10 0.62 1.00 -3.07
C11 -0.71 1.22 -3.37
F12 -1.08 1.29 -4.65
C13 -1.67 1.36 -2.38
C14 -1.28 1.29 -1.05
H15 0.91 -2.21 4.54
H16 -0.64 -2.13 3.67
H17 0.79 -2.85 2.88
H18 0.52 -1.57 -0.41
H19 1.88 -1.40 0.49
H20 -0.08 1.64 1.35
H21 1.54 1.16 0.83
H22 2.04 0.77 -1.49
H23 1.34 0.90 -3.87
H24 -2.70 1.54 -2.66
H25 -2.02 1.40 -0.28

**CCCC(=O)/C=C\COC**

atom x y z
C1 -4.17 0.05 1.46
C2 -2.70 0.41 1.27
C3 -2.06 -0.41 0.18
C4 -0.59 -0.13 -0.03
O5 0.01 0.67 0.67
C6 0.08 -0.88 -1.11
C7 1.38 -0.77 -1.39
C8 2.38 0.09 -0.68
O9 3.63 -0.13 -1.29
C10 4.64 0.63 -0.67
H11 -4.63 0.66 2.24
H12 -4.28 -0.99 1.75
H13 -4.74 0.21 0.54
H14 -2.60 1.47 1.03
H15 -2.15 0.27 2.20
H16 -2.57 -0.26 -0.78
H17 -2.16 -1.48 0.39
H18 -0.53 -1.54 -1.70
H19 1.80 -1.35 -2.20
H20 2.09 1.15 -0.75
H21 2.41 -0.15 0.39
H22 4.75 0.36 0.38
H23 4.43 1.70 -0.73
H24 5.57 0.42 -1.19

**C#CC/C=N\OC(=O)CSC**

atom x y z
C1 -4.62 2.17 -0.66
C2 -3.44 1.95 -0.52
C3 -2.02 1.65 -0.37
C4 -1.65 0.33 -0.98
N5 -0.49 -0.18 -1.00
O6 0.42 0.71 -0.37
C7 1.69 0.20 -0.23
O8 2.50 0.92 0.27
C9 1.95 -1.22 -0.64
S10 1.38 -2.34 0.67
C11 2.59 -1.94 1.93
H12 -5.65 2.39 -0.77
H13 -1.42 2.43 -0.84
H14 -1.74 1.64 0.68
H15 -2.41 -0.28 -1.46
H16 3.02 -1.33 -0.78
H17 1.41 -1.49 -1.54
H18 3.60 -2.18 1.59
H19 2.35 -2.55 2.80
H20 2.54 -0.89 2.21

**C[Si](C)(C)[C@@H]1CC[C@@H](c2cccs2)C1=O**

atom x y z
C1 2.13 -2.17 2.00
Si2 1.96 -1.18 0.43
C3 1.69 -2.33 -1.02
C4 3.47 -0.14 0.15
C5 0.46 -0.02 0.63
C6 -0.86 -0.72 0.99
C7 -1.55 -0.93 -0.37
C8 -1.23 0.34 -1.15
C9 -2.14 1.50 -0.81
C10 -1.84 2.84 -0.79
C11 -2.95 3.66 -0.47
C12 -4.09 2.93 -0.25
S13 -3.80 1.25 -0.42
C14 0.18 0.70 -0.66
O15 0.93 1.44 -1.25
H16 1.28 -2.83 2.16
H17 2.23 -1.52 2.87
H18 3.02 -2.80 1.95
H19 2.59 -2.94 -1.18
H20 0.86 -3.02 -0.85
H21 1.50 -1.78 -1.94
H22 3.67 0.50 1.01
H23 4.35 -0.77 -0.01
H24 3.34 0.50 -0.72
H25 0.78 0.71 1.37
H26 -0.73 -1.66 1.53
H27 -1.48 -0.07 1.61
H28 -1.11 -1.78 -0.88
H29 -2.62 -1.12 -0.28
H30 -1.22 0.19 -2.23
H31 -0.85 3.21 -1.02
H32 -2.91 4.73 -0.41
H33 -5.07 3.29 0.02

**CS(=O)(=O)[C@@H]1CCC=C1Br**

atom x y z
C1 1.52 -0.85 -2.03
S2 0.93 -1.14 -0.39
O3 2.04 -1.61 0.39
O4 -0.27 -1.92 -0.47
C5 0.49 0.48 0.28
C6 -0.10 0.24 1.69
C7 -1.63 0.24 1.49
C8 -1.81 1.01 0.22
C9 -0.65 1.15 -0.43
Br10 -0.42 2.08 -2.04
H11 1.91 -1.81 -2.36
H12 0.70 -0.53 -2.66
H13 2.31 -0.11 -2.00
H14 1.41 1.06 0.28
H15 0.20 1.07 2.31
H16 0.28 -0.68 2.14
H17 -2.02 -0.77 1.38
H18 -2.14 0.70 2.33
H19 -2.76 1.39 -0.14

**C=C/C=C(/C(=O)C#N)[Si](C)(C)C**

atom x y z
C1 -0.96 -3.46 0.15
C2 -0.50 -2.21 0.19
C3 -1.04 -1.17 -0.67
C4 -0.65 0.13 -0.72
C5 -1.31 0.96 -1.74
O6 -0.97 2.08 -2.06
C7 -2.49 0.37 -2.44
N8 -3.41 -0.06 -2.99
Si9 0.70 0.88 0.40
C10 0.90 2.71 0.14
C11 0.18 0.61 2.17
C12 2.32 0.03 0.02
H13 -1.76 -3.74 -0.53
H14 -0.56 -4.24 0.79
H15 0.30 -1.95 0.88
H16 -1.82 -1.52 -1.34
H17 -0.04 3.25 0.29
H18 1.62 3.09 0.86
H19 1.25 2.95 -0.87
H20 0.11 -0.44 2.45
H21 -0.79 1.07 2.36
H22 0.91 1.08 2.84
H23 3.11 0.43 0.66
H24 2.28 -1.05 0.17
H25 2.61 0.22 -1.01